Calculated conformers (isolated molecules, atoms numbered as in the SMILES, hydrogens last, from a machine-learned potential, ±0.004 eV)

O=C(O)C[C@H](O)[C@H](O)C[N+](=O)[O-]

conformer,shape,relative energy (eV)
1,O1-C2-O3-H13 1°; O1-C2-C4-C5 11°; C2-C4-C5-O6 -60°; C4-C5-O6-H17 60°; C4-C5-C7-O8 -59°; hydrogen bond O6-H···O1 2.04 Å; hydrogen bond O8-H···O11 2.10 Å,0.000
2,O1-C2-O3-H13 -1°; O1-C2-C4-C5 -17°; C2-C4-C5-O6 59°; C4-C5-O6-H17 -53°; C4-C5-C7-O8 -53°; hydrogen bond O6-H···O1 2.02 Å; hydrogen bond O8-H···O11 2.08 Å,0.026
3,O1-C2-O3-H13 -1°; O1-C2-C4-C5 -11°; C2-C4-C5-O6 -174°; C4-C5-O6-H17 162°; C4-C5-C7-O8 -89°; hydrogen bond O6-H···O11 1.99 Å; hydrogen bond O8-H···O1 1.82 Å,0.126

O=C(O)C[C@H](O)[C@@H](O)C[N+](=O)[O-]

conformer,shape,relative energy (eV)
1,O1-C2-O3-H13 1°; O1-C2-C4-C5 17°; C2-C4-C5-O6 -58°; C4-C5-O6-H17 56°; C4-C5-C7-O8 69°; hydrogen bond O6-H···O1 1.99 Å; hydrogen bond O8-H···O6 2.13 Å,0.000
2,O1-C2-O3-H13 1°; O1-C2-C4-C5 14°; C2-C4-C5-O6 -59°; C4-C5-O6-H17 56°; C4-C5-C7-O8 63°; hydrogen bond O6-H···O1 2.00 Å,0.010
3,O1-C2-O3-H13 0°; O1-C2-C4-C5 7°; C2-C4-C5-O6 -59°; C4-C5-O6-H17 65°; C4-C5-C7-O8 179°; hydrogen bond O6-H···O1 2.06 Å; hydrogen bond O8-H···O6 2.15 Å,0.059
4,O1-C2-O3-H13 -171°; O1-C2-C4-C5 123°; C2-C4-C5-O6 70°; C4-C5-O6-H17 -165°; C4-C5-C7-O8 174°; hydrogen bond O3-H···O6 1.91 Å; hydrogen bond O6-H···O8 2.20 Å; hydrogen bond O8-H···O11 2.04 Å,0.103
5,O1-C2-O3-H13 0°; O1-C2-C4-C5 -73°; C2-C4-C5-O6 174°; C4-C5-O6-H17 160°; C4-C5-C7-O8 44°; hydrogen bond O6-H···O11 2.08 Å; hydrogen bond O8-H···O1 2.01 Å,0.107

O=C(O)C[C@H](O)[C@H](O)Oc1ccccc1

conformer,shape,relative energy (eV)
1,O1-C2-O3-H16 1°; O1-C2-C4-C5 -45°; C2-C4-C5-O6 52°; C4-C5-O6-H20 -38°; C4-C5-C7-O8 174°; hydrogen bond O6-H···O1 1.92 Å; hydrogen bond O8-H···O6 2.13 Å,0.000
2,O1-C2-O3-H16 1°; O1-C2-C4-C5 25°; C2-C4-C5-O6 60°; C4-C5-O6-H20 -100°; C4-C5-C7-O8 83°; hydrogen bond O6-H···O8 2.15 Å; hydrogen bond O8-H···O1 1.78 Å,0.020
3,O1-C2-O3-H16 1°; O1-C2-C4-C5 13°; C2-C4-C5-O6 -63°; C4-C5-O6-H20 63°; C4-C5-C7-O8 172°; hydrogen bond O6-H···O1 2.09 Å; hydrogen bond O8-H···O6 2.11 Å,0.025
4,O1-C2-O3-H16 -1°; O1-C2-C4-C5 -6°; C2-C4-C5-O6 -156°; C4-C5-O6-H20 -175°; C4-C5-C7-O8 -53°; hydrogen bond O8-H···O1 2.04 Å,0.053

O=C(O)C[C@H](O)[C@@H](O)Oc1ccccc1

conformer,shape,relative energy (eV)
1,O1-C2-O3-H16 -2°; O1-C2-C4-C5 90°; C2-C4-C5-O6 83°; C4-C5-O6-H20 -82°; C4-C5-C7-O8 -46°; hydrogen bond O8-H···O1 2.02 Å,0.000
2,O1-C2-O3-H16 2°; O1-C2-C4-C5 -56°; C2-C4-C5-O6 55°; C4-C5-O6-H20 -25°; C4-C5-C7-O8 75°; hydrogen bond O6-H···O1 1.94 Å,0.006
3,O1-C2-O3-H16 -1°; O1-C2-C4-C5 -1°; C2-C4-C5-O6 -177°; C4-C5-O6-H20 174°; C4-C5-C7-O8 -91°; hydrogen bond O8-H···O1 1.84 Å,0.011
4,O1-C2-O3-H16 0°; O1-C2-C4-C5 -32°; C2-C4-C5-O6 -71°; C4-C5-O6-H20 -172°; C4-C5-C7-O8 174°,0.027